## Conformers, calculated (isolated molecules, atoms numbered as in the SMILES, hydrogens last, machine-learned potential, ±0.1 kcal/mol)

### NC(=O)[C@@H]1CC[C@@H]2OO[C@H](S(N)(=O)=O)[C@@H]2C1

| conformer | shape | ΔE (kcal/mol) |
| --- | --- | --- |
| 1 | H17-N1-C2-O3 1°; N1-C2-C4-C5 112°; O9-C10-S11-N12 61°; C10-S11-N12-H26 -109°; C2 on C4 equatorial; O8 on C7 axial; C10 on C15 equatorial | 0.00 |
| 2 | H17-N1-C2-O3 179°; N1-C2-C4-C5 113°; O9-C10-S11-N12 56°; C10-S11-N12-H26 67°; C2 on C4 equatorial; O8 on C7 axial; C10 on C15 equatorial | 0.01 |
| 3 | H17-N1-C2-O3 11°; N1-C2-C4-C5 -168°; O9-C10-S11-N12 62°; C10-S11-N12-H26 -111°; C2 on C4 equatorial; O8 on C7 axial; C10 on C15 equatorial | 1.09 |
| 4 | H17-N1-C2-O3 -4°; N1-C2-C4-C5 100°; O9-C10-S11-N12 47°; C10-S11-N12-H26 -65° | 1.88 |
| 5 | H17-N1-C2-O3 -168°; N1-C2-C4-C5 -54°; O9-C10-S11-N12 44°; C10-S11-N12-H26 -64° | 2.92 |

### NC(=O)[C@@H]1CCC[C@H](Br)c2nnncc21

| conformer | shape | ΔE (kcal/mol) |
| --- | --- | --- |
| 1 | H16-N1-C2-O3 12°; N1-C2-C4-C5 163° | 0.00 |
| 2 | H16-N1-C2-O3 -168°; N1-C2-C4-C5 -22° | 2.73 |
| 3 | H16-N1-C2-O3 10°; N1-C2-C4-C5 157° | 3.07 |
| 4 | H16-N1-C2-O3 6°; N1-C2-C4-C5 82° | 4.16 |